**Calculated geometry (gas phase, Å, at the energy minimum)**

31
C13H16FN
H -1.6169 -0.5682 3.9590
C -0.6731 -1.5256 -1.5129
H 1.5403 -1.3960 0.3022
C -1.1604 -1.1911 0.8164
C -1.1978 1.3673 3.2069
H 1.3016 -2.9091 -0.5935
C 1.6329 1.9345 -2.5241
H -2.1680 -0.9336 0.5044
C 2.0238 0.7052 -3.0183
H 0.2695 1.5472 1.7030
C 0.1155 -0.2976 -1.9038
H 0.9176 -2.8360 1.1315
H -0.3914 -2.3578 -2.1596
H -1.7406 -1.3489 -1.6479
C 1.2549 -0.4090 -2.6971
C -1.6039 -0.0664 2.9868
H 0.2386 3.0696 -1.3690
H -2.6399 -0.0854 2.6357
C 0.5089 2.0891 -1.7316
C -0.2741 2.0251 2.5071
H -1.1245 1.0725 -0.8047
C 0.8975 -2.2787 0.1967
H -1.7222 1.8862 4.0023
N -0.4698 -1.9405 -0.1286
H -0.0447 3.0581 2.7258
C -0.2465 0.9640 -1.4267
C -0.7323 -0.8163 2.0292
H 1.5488 -1.3806 -3.0731
H 0.2818 -1.0271 2.3434
H 2.9074 0.6301 -3.6342
F 2.3671 3.0189 -2.8251
SMILES: C=CC/C=C/N(C)Cc1ccc(F)cc1

31
C13H16FN
H 2.7073 -2.5256 -2.8111
C -0.2358 2.7075 -0.9424
H -0.4683 -2.2442 2.8386
C 1.8155 -1.9832 -2.5341
H 0.7331 0.1378 0.8954
H -1.4512 -1.7982 -3.4187
C -1.4330 -0.4399 2.0236
H 0.0195 2.3357 -1.9336
H 0.6583 0.4979 3.5977
C -0.5441 -1.5705 -2.8787
C -1.4183 1.0536 2.1298
C 1.8254 -1.0190 -1.5343
H -1.1578 3.2784 -1.0226
C 0.6235 -2.2399 -3.1880
H 1.2675 -1.1676 4.1294
H 2.7510 -0.8017 -1.0165
F 0.6052 -3.1679 -4.1612
H -1.3281 -0.7452 0.9782
C -0.9954 1.9114 1.1902
H -1.8148 1.4895 3.0373
H -2.4177 -0.8020 2.3340
H 1.6446 1.2378 -0.1156
C -0.4011 -1.1617 2.8482
N -0.4245 1.5847 -0.0447
C 0.7044 0.6707 -0.0528
C 0.5601 -0.5791 3.5636
H -1.1305 2.9751 1.3589
C -0.5149 -0.6119 -1.8692
H 0.5687 3.3757 -0.6070
H -1.4130 -0.0699 -1.6075
C 0.6643 -0.3284 -1.1868
SMILES: C=CC/C=C\N(C)Cc1ccc(F)cc1

30
C12H16N2
H -0.4863 5.1687 0.8990
C 0.8137 2.3175 1.7192
H 0.2988 1.2127 -2.3287
C 0.5052 1.5172 0.6262
H 1.3654 1.9041 2.5537
C -0.5740 3.4072 -0.3290
N 0.4725 3.6052 1.8249
C -0.5673 1.2658 -1.6662
C 0.9825 -3.1979 -0.5095
C -0.1165 -2.1829 -0.5326
H 2.3587 -4.1912 0.8948
H 0.6844 -1.8387 1.9074
C -0.2112 4.1260 0.8042
C 1.3975 -2.6522 1.9207
C -0.2075 2.0703 -0.4354
H 0.6074 -4.1722 -0.8386
C 1.6356 -3.3848 0.8338
H -1.3536 1.7946 -2.2085
H 0.8610 -0.8640 -1.8408
H -2.8948 0.5811 -0.8630
H -1.9907 -0.1601 0.4717
C -0.0353 -1.0598 -1.2610
H 1.9117 -2.8522 2.8493
H -1.1392 3.8887 -1.1164
H -2.6786 -1.1736 -0.8100
N -1.0120 -0.0884 -1.4119
H -0.9900 -2.3826 0.0749
H 0.8118 0.4802 0.6118
C -2.2017 -0.2166 -0.6032
H 1.7522 -2.9222 -1.2366
SMILES: C=CC/C=C/N(C)Cc1ccncc1

28
C10H17N
C 1.0241 -0.4219 1.2844
H -1.3118 1.5481 -3.0872
H 2.2325 2.0579 -1.5188
H -1.5837 -1.3542 1.9133
H 2.7460 1.3037 -0.0054
H -2.7238 -1.7017 -2.0423
C 0.2686 0.5021 0.6529
H -3.0608 -0.1008 -2.9015
C -0.9217 -1.1465 2.7558
C 0.5195 -1.2739 2.3520
H -1.1442 -0.1366 3.1034
C -2.3716 -0.7280 -2.3503
C -0.2997 1.9171 -1.2308
C 1.3236 -2.1635 2.9574
N 0.6894 1.3860 -0.3139
H 0.3241 0.9090 -3.0251
H 2.1875 0.2909 -1.3442
H -1.2205 2.0790 -0.6691
C -1.1365 -0.3146 -2.0682
H -1.1571 -1.8435 3.5566
H 2.3628 -2.2605 2.6734
C 2.0308 1.2444 -0.8247
H 2.0621 -0.5569 1.0087
H 0.0495 2.8913 -1.5791
C -0.5960 1.0285 -2.4468
H 0.9572 -2.8048 3.7461
H -0.4746 -0.9686 -1.5112
H -0.7756 0.6180 0.9147
SMILES: C=CCCN(C)/C=C/C(=C)C

24
C8H13NO2
H -0.0305 2.7486 0.9008
C 1.6251 -1.5487 -2.3271
C 0.2385 1.6912 0.9437
H 1.3134 1.6324 1.1137
C 0.8013 0.1651 -0.8583
H -1.8629 2.0642 -0.4359
C -1.3798 1.1891 -0.8637
N -0.0353 1.0907 -0.3463
H -2.0321 -1.2613 1.8754
C 0.5590 -0.6606 -1.9047
H -1.9726 0.3014 -0.6234
H -1.5868 1.1069 1.9386
H 0.9045 -0.6326 2.4678
C -0.9872 -1.4354 2.0998
H -0.3830 -0.7071 -2.4258
O 1.2424 -2.3391 -3.3633
H 2.0118 -2.8855 -3.5621
H 1.7740 0.1041 -0.3854
O 2.7395 -1.6303 -1.8551
C -0.1373 -0.4216 2.2474
H -0.6653 -2.4612 2.2020
C -0.5103 1.0187 2.0972
H -1.3517 1.3016 -1.9468
H -0.2747 1.5693 3.0116
SMILES: C=CCCN(C)/C=C/C(=O)O

28
C10H17N
C 2.0619 -2.5308 -1.2731
H 2.7441 -2.2447 -3.3755
C 1.1916 -0.0124 0.2471
H -2.1328 1.3591 0.1406
H 2.0003 0.9604 -1.4392
H 0.0565 2.2547 -0.7912
C 2.0580 -1.8761 -2.6282
H 1.1067 -1.5302 -3.0040
H -4.3428 1.5961 1.1086
H 1.5747 2.6458 0.0291
C 2.6202 -1.1463 -1.4360
C -1.8712 0.4491 0.6833
H -0.4651 -0.1801 2.1927
N 0.5600 1.0437 0.8824
H 1.1024 -0.9521 0.7810
H -1.5860 -0.3033 -0.0572
C 0.5510 2.3090 0.1871
H -5.0055 0.2625 2.2036
C -4.1920 0.6458 1.6046
H 0.0351 3.0457 0.7999
H -2.9330 -0.9742 1.9865
H -0.8946 1.5212 2.2806
C 1.9040 0.0320 -0.8901
H 2.7546 -3.3406 -1.1035
H 1.1110 -2.6343 -0.7727
C -0.6623 0.7088 1.5898
C -3.0486 -0.0250 1.4723
H 3.7019 -1.0837 -1.4183
SMILES: C=CCCN(C)/C=C/C1CC1